Computed reaction energies (isolated molecules, 298.15 K, ±0.7 kcal/mol):

reaction: type | heat of reaction (kcal/mol) | Gibbs energy of reaction (kcal/mol) | log10 K
- CCC(O)(CP(C)C)OC + chlorine (ClCl) -> CCC(O)(CP(C)C)OCCl + hydrogen chloride (Cl): chlorination of a saturated carbon | -31.6 | -30.8 | 22.6
- CCC(O)(CP(C)C)OC + chlorine (ClCl) -> CCC(O)(CP(C)CCl)OC + hydrogen chloride (Cl): chlorination of a saturated carbon | -26.3 | -25.4 | 18.6